Calculated heats of reaction (gas phase, 298.15 K, machine-learned potential, ±0.6 kcal/mol)

reaction,type,ΔH (kcal/mol)
CC + CC(C)CS(N)(=O)=O ⇌ CC(C)(C)CS(N)(=O)=O + C,reverse of the exchange of groups with methane,-3.9